Reaction thermochemistry (calculated, gas phase, 298.15 K, machine-learned potential, ±0.02 eV):

reaction: heat of reaction (eV); ΔG (eV)
NC1CC1C=CBr + C = C=CBr + CC1CC1N: 0.298; 0.218
NC1CC1C=CBr + ClCl = NC1(Cl)CC1C=CBr + Cl: -1.417; -1.379
NC1CC1C=CBr + Cl = NC1CC1C(Cl)CBr: -0.704; -0.237
NC1CC1C=CBr + C=CC=C = NC1CC1C1CC=CCC1Br: -1.830; -1.179
NC1CC1C=CBr + BrBr = NC1CC1C(Br)C(Br)Br: -1.089; -0.563
NC1CC1C=CBr + [H][H] = NC1CC1CCBr: -1.283; -0.901
NC1CC1C=CBr + O = NC1CC1CC(O)Br: -0.596; -0.078
NC1CC1C=CBr + Cl = NC1CC1CC(Cl)Br: -0.531; -0.057